Computed positions (Å), relaxed molecules. Atoms in no particular order

atom x y z
C1 -1.858 0.721 -0.345
F2 -4.241 1.198 -1.623
F3 -3.487 -0.284 -2.990
C4 -2.652 -0.326 -0.793
H5 3.808 1.297 1.526
N6 2.199 0.265 0.710
C7 1.907 -0.624 1.675
C8 -0.762 0.468 0.470
S9 2.992 -1.098 2.840
C10 3.494 2.635 -1.388
H11 -2.975 -2.449 -0.765
H12 -0.999 -2.909 0.643
H13 0.542 -1.930 2.287
C14 -1.247 -1.893 0.368
H15 1.575 0.373 -0.073
C16 -0.438 -0.845 0.816
H17 -0.183 1.291 0.862
H18 4.264 0.059 0.376
H19 3.484 3.350 -2.173
C20 3.529 0.839 0.579
N21 0.643 -1.152 1.658
F22 -4.849 -0.861 -1.431
C23 -3.810 -0.064 -1.706
C24 3.521 1.830 -0.493
H25 -2.107 1.738 -0.608
C26 -2.351 -1.634 -0.425

Bonds of each atom but hydrogen, with their lengths:
C1: C4 1.388, C8 1.389, H25 1.080
F2: C23 1.336
F3: C23 1.342
C4: C1 1.388, C23 1.498, C26 1.392
N6: C7 1.344, H15 1.007, C20 1.454
C7: N6 1.344, S9 1.661, N21 1.370
C8: C1 1.389, C16 1.396, H17 1.080
S9: C7 1.661
C10: H19 1.062, C24 1.204
C14: H12 1.081, C16 1.398, C26 1.384
C16: C8 1.396, C14 1.398, N21 1.404
C20: H5 1.088, N6 1.454, H18 1.091, C24 1.460
N21: C7 1.370, H13 1.006, C16 1.404
F22: C23 1.338
C23: F2 1.336, F3 1.342, C4 1.498, F22 1.338
C24: C10 1.204, C20 1.460
C26: C4 1.392, H11 1.081, C14 1.384

Double bond: C7=S9
Triple bond: C10#C24
Aromatic bonds: C1:C4, C1:C8, C4:C26, C8:C16, C14:C16, C14:C26

SMILES: C#CCNC(=S)Nc1ccc(C(F)(F)F)cc1

Atoms in the order of the SMILES: C10, C24, C20, N6, C7, S9, N21, C16, C8, C1, C4, C23, F3, F2, F22, C26, C14

atom x y z
C1 -0.165 0.179 0.656
H2 1.349 -0.671 3.166
C3 -0.872 -0.318 -0.597
H4 3.522 0.928 0.094
H5 2.145 1.990 0.451
O6 -0.171 0.190 -1.702
H7 -0.019 -2.153 -0.604
H8 -1.561 -2.137 -0.053
C9 2.445 1.048 -0.012
N10 -0.940 -1.756 -0.755
H11 -2.985 -0.975 -2.043
H12 -0.232 1.267 0.689
H13 -2.566 0.701 -2.483
O14 -2.180 0.184 -0.511
H15 -0.357 -0.405 -2.435
C16 1.888 0.029 2.530
H17 2.196 1.078 -1.070
H18 -0.702 -0.217 1.519
H19 2.951 -0.068 2.748
H20 -3.956 0.381 -1.431
H21 1.570 1.045 2.769
P22 1.593 -0.378 0.763
C23 -2.954 0.058 -1.692

Bonds of each atom but hydrogen, with their lengths:
C1: C3 1.522, H12 1.091, H18 1.091, P22 1.847
C3: C1 1.522, O6 1.404, N10 1.448, O14 1.404
O6: C3 1.404, H15 0.962
C9: H4 1.089, H5 1.092, H17 1.087, P22 1.833
N10: C3 1.448, H7 1.014, H8 1.012
O14: C3 1.404, C23 1.418
C16: H2 1.089, H19 1.089, H21 1.091, P22 1.837
P22: C1 1.847, C9 1.833, C16 1.837
C23: H11 1.091, H13 1.091, O14 1.418, H20 1.085

SMILES: CO[C@@](N)(O)CP(C)C

Atoms in the order of the SMILES: C23, O14, C3, N10, O6, C1, P22, C9, C16